# Computed enthalpies of isomers of C14H24ClN3O2 (gas phase, 298.15 K, from a machine-learned potential, ±0.04 eV)

| isomer | ΔH relative to the lowest isomer listed (eV) |
| --- | --- |
| CC(=O)NC1(O[C@H]2[C@H](Cl)C[C@]3(NN)CCCC[C@H]23)CC1 | 0.000 |
| O=C([C@H]1C[C@H]2CCN[C@@H]2C[C@@H]1NO)[C@H]1NCCC[C@H]1Cl | 0.258 |